**Computed electron affinities of radicals (gas phase, 298.15 K, ±1.8 kJ/mol)**

| radical | anion | electron affinity (kJ/mol) |
| --- | --- | --- |
| [O]N=CCC=O | O=CCC=N[O-] | 191.0 |
| O=C[CH]C=NO | O=C[CH-]C=NO | 225.7 |
| O=C[C]1CC(O)OC1=O | O=C[C-]1CC(O)OC1=O | 295.1 |